Computed bonds broken and formed (isolated molecules, 298.15 K, bond dissociation enthalpies in kcal/mol, from a machine-learned potential, ±0.6 kcal/mol):

N#CC1CCC(C(F)(F)F)CC1 + OO (hydrogen peroxide) -> O (water) + N#CC1(O)CCC(C(F)(F)F)CC1; broken H-C in N#CC1CCC(C(F)(F)F)CC1 91.0, O-O in OO (hydrogen peroxide) 50.1; formed H-O in O (water) 118.6, C-O in N#CC1(O)CCC(C(F)(F)F)CC1 86.3; ΔH 141.1 - 204.9 = -63.8 kcal/mol